Geometry and vibrations of CSN1CCC(NC(C)=O)CC1, C8H16N2OS (computed, isolated molecules, Å, at the energy minimum)

Vibrational wavenumbers, cm⁻¹: 42, 50, 54, 73, 97, 132, 174, 199, 228, 261, 297, 307, 373, 387, 402, 432, 469, 490, 560, 622, 667, 699, 719, 828, 856, 938, 950, 958, 966, 978, 999, 1008, 1037, 1059, 1066, 1138, 1140, 1172, 1182, 1212, 1260, 1278, 1297, 1314, 1334, 1339, 1356, 1373, 1393, 1403, 1410, 1417, 1468, 1479, 1480, 1489, 1494, 1496, 1501, 1511, 1547, 1744, 2950, 2954, 3026, 3038, 3041, 3056, 3056, 3087, 3103, 3104, 3106, 3133, 3134, 3137, 3153, 3642
Zero-point energy: 636.0 kJ/mol
Entropy at 298.15 K (vibrations below 60 cm^-1 counted as 60): 489.7 J/(mol K)
Rotational constants (GHz): 2.465, 0.328, 0.316

28
C8H16N2OS
H -2.0828 -1.2122 1.4125
H -1.9958 -0.2970 -1.2152
O 0.4243 -3.0878 1.1772
C -1.5721 -3.4886 2.4321
H 0.0297 0.6972 -2.1689
H -1.1385 -3.4567 3.4300
C -0.6857 -2.6996 1.4996
S 1.0606 3.3907 -1.2951
C 2.1479 2.7291 -2.5802
H 1.2427 -0.4537 1.5684
H 1.9434 0.6096 -0.5312
N -1.2041 -1.5289 1.0431
H 2.5932 3.6017 -3.0562
H -1.1814 1.9651 -1.9293
H 1.9592 1.8211 0.7582
C -0.5304 1.2646 -1.4100
H -2.5910 -3.1096 2.4749
H -1.5826 -4.5250 2.1062
C -1.3448 0.2931 -0.5684
H 1.5938 2.1687 -3.3300
H -1.9739 0.8649 0.1198
C 0.5474 0.2100 1.0543
N 0.3731 2.0349 -0.5603
H 0.1530 -1.2415 -0.4638
H 2.9430 2.1168 -2.1610
C 1.3104 1.1793 0.1659
C -0.4250 -0.6205 0.2243
H -0.0134 0.7745 1.8032